Vibrations, computed (isolated molecules, harmonic):

CC(=O)O/C=N/OC(=O)CB(O)O, C5H8BNO6:

Vibrational wavenumbers, cm⁻¹: 8, 22, 55, 66, 86, 91, 93, 145, 171, 237, 254, 344, 369, 384, 421, 453, 494, 568, 589, 595, 622, 654, 767, 768, 808, 881, 905, 969, 975, 1006, 1021, 1035, 1073, 1113, 1129, 1176, 1212, 1242, 1315, 1332, 1395, 1413, 1442, 1466, 1479, 1485, 1700, 1807, 1839, 3038, 3070, 3130, 3146, 3190, 3204, 3708, 3856
Zero-point energy: 393.7 kJ/mol
Entropy at 298.15 K (vibrations below 60 cm^-1 counted as 60): 505.0 J/(mol K)
Rotational constants (GHz): 3.035, 0.231, 0.218

CSCC(O)(O)CN, C4H11NO2S:

Vibrational wavenumbers, cm⁻¹: 65, 99, 141, 155, 200, 238, 282, 306, 370, 376, 436, 460, 526, 617, 660, 719, 781, 817, 867, 874, 951, 987, 1007, 1025, 1082, 1101, 1144, 1231, 1263, 1283, 1337, 1350, 1363, 1409, 1443, 1472, 1491, 1498, 1502, 1651, 3030, 3053, 3062, 3103, 3123, 3141, 3175, 3524, 3615, 3694, 3735
Zero-point energy: 423.7 kJ/mol
Entropy at 298.15 K (vibrations below 60 cm^-1 counted as 60): 404.4 J/(mol K)
Rotational constants (GHz): 3.684, 0.960, 0.903